# Tautomeric equilibria (computed, gas phase, 298.15 K, ±0.5 kcal/mol)

| tautomer A | tautomer B | ΔH (A to B) (kcal/mol) | ΔG (A to B) (kcal/mol) |
| --- | --- | --- | --- |
| CC(CN(C)C)C[N+](=O)[O-] | CC(C=[N+]([O-])O)CN(C)C | 12.8 | 12.8 |
| CC(CS)CC(=O)O | CC(C=C(O)O)CS | 23.0 | 23.7 |
| CC(C[N+](=O)[O-])CC(F)(F)F | CC(C=[N+]([O-])O)CC(F)(F)F | 11.2 | 11.4 |
| CC(C[N+](=O)[O-])CS(C)(=O)=O | CC(C=[N+]([O-])O)CS(C)(=O)=O | 11.8 | 11.8 |